## Conformers of CC(C)c1cccc(C(=O)N[C@@](C)(CBr)[C@H](O)c2nnsn2)c1 (computed, isolated molecules, atoms numbered as in the SMILES, hydrogens last, ±0.4 kJ/mol)

conformer,shape,relative energy (kJ/mol)
1,C1-C2-C4-C5 61°; C7-C8-C9-O10 -31°; C8-C9-N11-C12 165°; C9-N11-C12-C13 -180°; N11-C12-C14-Br15 -61°; hydrogen bond O17-H···O10 1.74 Å,0.00
2,C1-C2-C4-C5 22°; C7-C8-C9-O10 157°; C8-C9-N11-C12 -172°; C9-N11-C12-C13 60°; N11-C12-C14-Br15 -55°; hydrogen bond O17-H···O10 1.76 Å,0.88
3,C1-C2-C4-C5 32°; C7-C8-C9-O10 -155°; C8-C9-N11-C12 176°; C9-N11-C12-C13 65°; N11-C12-C14-Br15 51°; hydrogen bond O17-H···O10 1.75 Å,3.96
4,C1-C2-C4-C5 -57°; C7-C8-C9-O10 147°; C8-C9-N11-C12 175°; C9-N11-C12-C13 64°; N11-C12-C14-Br15 50°; hydrogen bond O17-H···O10 1.76 Å,4.76
5,C1-C2-C4-C5 -159°; C7-C8-C9-O10 167°; C8-C9-N11-C12 -170°; C9-N11-C12-C13 -64°; N11-C12-C14-Br15 43°; hydrogen bond N11-H···N19 2.10 Å,8.62